**Geometry, calculated (gas phase, Å, at the energy minimum)**

**CO/C(CCC(=O)O)=N\CB(O)O, C6H12BNO5**

Rotational constants (GHz): 0.962, 0.607, 0.449

25
C6H12BNO5
H 0.8091 2.0418 0.1443
B -0.7660 -2.2790 1.0744
O 0.4786 -1.9560 1.5119
H 1.8679 1.9570 -2.1090
C -1.3565 1.9867 1.5364
H -2.1539 1.9698 2.2714
C 2.1660 0.0923 -1.1873
O 2.3304 -0.1514 -0.0157
O 2.8508 -0.5365 -2.1532
H 0.7335 0.7072 -2.6054
H -0.3333 2.4525 -1.1219
N -0.6195 -0.6015 -0.7988
H -0.9809 -3.5296 2.5273
C -1.4370 -1.6614 -0.2226
O -1.4825 0.7729 0.8071
H 0.9520 -1.3236 0.9591
O -1.4833 -3.2018 1.7785
H -2.4438 -1.3219 0.0330
H -0.3972 2.0377 2.0500
C -0.6443 0.5319 -0.2384
H -1.4794 2.8581 0.8948
H 3.4298 -1.1707 -1.7115
C 1.2438 1.1372 -1.7478
H -1.5466 -2.4489 -0.9693
C 0.2622 1.6370 -0.7074

**C#CCOC(=O)CCc1ccccc1, C12H12O2**

Rotational constants (GHz): 1.141, 0.357, 0.323

26
C12H12O2
H 1.2478 1.6487 3.1181
H -2.1721 -1.6203 1.7072
O 0.1483 0.2106 -2.2756
C -1.4227 -0.8994 2.0105
H -2.7735 0.1883 3.2715
H -1.0638 1.8327 3.9827
C 0.8331 -0.0835 1.9249
C -0.1228 -1.0132 1.5157
C 0.1905 2.0207 -3.7618
H -0.9940 3.2543 -5.2468
C -0.4358 2.6776 -4.5522
H 1.8419 -0.1602 1.5426
C -0.1221 -1.6910 -0.9060
H -0.3357 -3.0020 0.7712
H 1.8483 0.8040 -3.2996
H -1.1562 -1.3621 -0.9912
C 0.9817 1.2494 -2.8140
C -0.8029 1.0417 3.2942
C 0.2198 -2.0962 0.5275
C 0.7844 -0.5992 -1.4099
H 0.0090 -2.5394 -1.5816
O 1.9437 -0.4634 -1.1112
C 0.4953 0.9371 2.8084
H 1.2815 -2.3326 0.5831
C -1.7632 0.1185 2.8934
H 1.3397 1.8789 -2.0011

**N#C[C@@](N)([SiH3])CC1CC1, C6H12N2Si**

Rotational constants (GHz): 2.061, 0.888, 0.772

21
C6H12N2Si
Si 1.2529 -2.4963 -0.3371
H -0.8317 1.2324 2.0026
N -1.0484 -1.3505 0.5321
H 0.5171 -3.7655 -0.4829
H -1.5696 -2.1766 0.2684
H 2.2560 -2.3596 -1.4084
C 0.1708 2.6780 0.6502
H -0.7157 1.6205 -1.0661
H -1.7027 -0.5782 0.5710
H -0.0480 3.6402 0.2146
H 1.8945 -2.4172 0.9859
H 1.5319 0.4154 -0.7853
H -1.9783 2.2347 1.0005
C -0.2169 1.4504 -0.1204
C -0.5136 -0.9837 -1.8276
H 1.0861 2.6340 1.2224
C 0.7027 0.2570 -0.0916
H 1.1226 0.1470 0.9110
N -0.9304 -0.9520 -2.9084
C 0.0031 -1.0663 -0.4500
C -0.9823 1.8362 1.1193

**CC(=O)Nc1n[nH]nc1/N=N\c1nc(C)nn1CNc1ncns1, C10H12N12OS**

Rotational constants (GHz): 0.496, 0.095, 0.087

36
C10H12N12OS
C 0.3812 4.2117 -3.4244
N 1.3670 -0.0628 -0.1610
H -0.1490 3.3502 1.6254
C 0.7935 4.4753 -1.3193
N 0.0517 3.8062 -2.1625
H 4.4549 0.9501 0.7631
N -2.3535 -3.3097 -0.2065
C 0.0034 3.2061 0.5590
C -2.4573 -5.5699 0.8008
C -1.6139 -2.6844 0.7666
N 0.7598 1.9819 0.3457
C 2.4085 0.6915 0.2820
N -1.6044 -0.4387 -0.2717
C 3.7990 0.1782 0.3716
S 1.8657 5.5654 -2.1192
H -2.8210 -5.2174 1.7634
N 2.0843 1.9324 0.6223
H 1.5200 4.6011 0.5540
H -2.8950 -6.5310 0.5571
N 0.6883 4.3556 0.0423
H 3.8399 -0.6922 1.0229
N -1.1718 -3.2235 1.8984
N -0.9605 0.5947 -0.5667
H -0.1260 -2.2969 3.3887
N 1.3058 5.1169 -3.6157
N -0.5126 -1.0622 1.8331
C -2.8310 -4.6114 -0.2898
C -1.1839 -1.3405 0.7133
N -0.5368 -2.2002 2.4779
H 4.1500 -0.1253 -0.6126
C 0.3559 0.7804 -0.0895
O -3.5176 -4.9140 -1.2403
H -0.9491 3.0808 0.0517
H -0.1233 3.7746 -4.2726
H -2.6469 -2.7200 -0.9715
H -1.3755 -5.6528 0.8838

**C1CC[C@@H]2CCC[C@@H]2CC1, C10H18**

Rotational constants (GHz): 2.378, 1.026, 0.778

28
C10H18
H 2.6488 -1.8076 0.9028
H 0.0306 2.5929 -0.0395
C -1.5358 -1.3683 -1.0345
C -1.8915 0.9650 -0.8920
C -0.5776 -0.8836 0.0663
H 1.2297 -0.9434 -1.1119
H -1.8723 -2.3917 -0.8692
H -1.4086 1.2126 -1.8423
H -3.2703 -0.3788 -1.9514
H 0.8738 1.3853 -0.9772
C -2.6606 -0.3410 -1.0495
H 0.9439 1.3651 2.0675
C 1.4510 1.4591 1.1018
C 1.8331 -1.0834 0.9549
H 2.0171 2.3920 1.1429
C 0.8470 -1.3664 -0.1776
H -3.3205 -0.4940 -0.1920
H -1.2321 0.8702 1.1462
H -1.0166 -1.3455 -1.9976
H -2.5140 1.8144 -0.6111
C 0.4030 1.5654 -0.0055
H 1.3354 -1.2502 1.9156
H -0.9029 -1.3238 1.0137
H 2.9656 0.4475 -0.0222
H 0.7940 -2.4467 -0.3380
H 3.1999 0.3822 1.7118
C -0.8109 0.6590 0.1589
C 2.4409 0.3136 0.9292

**C1CC[C@@H]2CCC[C@H]2CC1, C10H18**

Rotational constants (GHz): 2.215, 1.086, 0.808

28
C10H18
H 1.3452 0.3776 2.6420
C -1.6450 0.9257 1.2659
C 1.3330 -1.5206 -0.9770
C 0.6223 0.9207 2.0327
H -0.9002 1.5021 -1.4009
H -1.0594 -0.9376 0.4027
H 1.2244 -1.1721 -3.0896
H 0.8978 1.9751 2.0722
H -2.3045 0.4562 -1.3325
H -1.0775 1.4343 3.3321
C 0.9081 -0.6659 -2.1759
H 1.4419 -1.4631 1.1705
H 0.5730 -2.2926 -0.8318
C 1.5509 -0.7620 0.3378
C 0.6151 0.4206 0.5655
H 2.2545 -2.0529 -1.2184
C -1.2175 0.4706 -1.2143
H -0.9598 -0.2710 2.9119
H -1.0859 -1.4297 -2.2041
H -0.8483 -0.0519 -3.2552
H -1.6561 1.9821 0.9784
C -0.6043 -0.4490 -2.2674
H -2.6793 0.5960 1.3635
H 0.9389 1.2395 -0.0824
H 2.5801 -0.3968 0.3817
H 1.4304 0.2949 -2.1649
C -0.8612 0.1270 0.2252
C -0.8166 0.7432 2.5322